Enthalpies of isomers (computed, isolated molecules, 298.15 K, ±0.3 kcal/mol):

C12H14N2:

isomer: ΔH relative to the lowest isomer listed (kcal/mol)
- N#Cc1ccc([C@@H]2CC[C@@H]2CN)cc1: 1.4
- N#Cc1ccc([C@@H]2CC[C@H]2CN)cc1: 0.0

C8H12N4O4S:

- O=S(=O)(Nc1nnno1)[C@@H]1C[C@H]2CCC[C@H]2O1: 0.0
- O=S(=O)(Nc1nnno1)[C@@H]1C[C@@H]2CCC[C@@H]2O1: 2.7
- O=S(=O)(Nc1nnno1)[C@@H]1C[C@H]2CCC[C@@H]2O1: 13.4
- O=S(=O)(Nc1nnno1)[C@@H]1C[C@@H]2CCC[C@H]2O1: 12.7

C18H32N4OS:

- O=C(NC1CCCC1)N[C@@H]1CCCN[C@@H]2CCS[C@H]3CCCN[C@@]321: 8.1
- O=C(NC1CCCC1)N[C@@H]1CCCN[C@@H]2CCS[C@@H]3CCCN[C@@]213: 0.0
- O=C(NC1CCCC1)N[C@@H]1CCCN[C@@H]2CCS[C@H]3CCCN[C@]321: 7.2
- O=C(NC1CCCC1)N[C@@H]1CCCN[C@H]2CCS[C@@H]3CCCN[C@@]213: 5.2